**Calculated geometry (gas phase, Å, at the energy minimum)**

C=C[C@H](CN)O/C=C\c1ccc(OC)cc1, C13H17NO2

Rotational constants (GHz): 1.174, 0.205, 0.188

33
C=C[C@H](CN)O/C=C\c1ccc(OC)cc1 C13H17NO2
N -2.25 2.46 -2.19
H -5.34 0.30 0.75
H 6.59 -1.64 -0.27
H -5.46 -1.51 0.37
C 2.03 -0.36 1.97
C -2.94 1.18 -2.09
H -2.18 2.75 -3.15
C -4.93 -0.57 0.27
C 0.95 -0.11 1.13
H 0.35 -0.04 -0.94
H 5.99 -0.50 0.96
C 2.41 -0.57 -0.75
C -0.33 0.25 1.74
H -0.36 0.29 2.82
C 3.48 -0.82 0.11
C -3.80 -0.50 -0.44
H -3.48 1.58 -0.06
O 4.65 -1.15 -0.48
H -1.31 2.36 -1.84
C 3.29 -0.71 1.48
H -3.39 -1.38 -0.92
H 4.09 -0.89 2.18
C 1.16 -0.22 -0.25
H 5.55 -2.23 1.05
C -1.50 0.55 1.15
H -3.96 1.29 -2.47
C -3.03 0.77 -0.63
C 5.75 -1.39 0.37
H -2.46 0.36 -2.64
H 1.89 -0.28 3.05
H 2.57 -0.66 -1.82
H -2.37 0.79 1.74
O -1.67 0.59 -0.20

C=C[C@H](CO)O/C=C/B(O)O, C6H11BO4

Rotational constants (GHz): 1.827, 0.511, 0.451

22
C=C[C@H](CO)O/C=C/B(O)O C6H11BO4
O -2.37 2.40 -2.27
H -2.52 0.72 -3.93
H -0.82 1.33 -0.11
O 0.25 -1.17 0.00
H 1.62 1.16 2.07
C 1.52 0.55 1.18
O -2.00 0.31 -3.23
H -0.46 -2.86 1.53
H 2.27 0.14 -0.74
H -2.21 2.95 -1.50
C 0.79 -1.58 2.24
H -0.61 -1.22 -1.80
B -1.82 1.15 -2.18
H 3.13 1.48 0.20
C 2.35 0.73 0.16
C 0.44 -0.48 1.24
H 1.71 -2.07 1.90
H -0.51 -0.03 1.54
C -0.48 -0.56 -0.96
O -0.26 -2.50 2.40
C -1.00 0.67 -0.95
H 0.98 -1.13 3.21

C=C[C@H](CO)O/C=C/C#N, C7H9NO2

Rotational constants (GHz): 2.053, 0.649, 0.516

19
C=C[C@H](CO)O/C=C/C#N C7H9NO2
C -0.12 -1.65 0.31
H 1.17 -0.45 2.38
N -3.07 2.74 -2.64
C -0.82 1.08 -0.61
C -1.64 2.14 -0.58
H -0.74 -1.78 1.19
O -0.06 0.76 0.45
H 2.38 -1.25 1.37
H 1.96 1.52 1.42
H 1.29 -0.35 -0.65
C 1.72 -0.39 1.44
C 0.74 -0.43 0.29
O 2.54 0.76 1.40
C -2.43 2.46 -1.72
H 0.47 -2.42 -1.56
H -0.77 -3.42 -0.63
H -0.74 0.45 -1.48
H -1.73 2.76 0.30
C -0.14 -2.54 -0.68

C=C[C@H](CO)O/C=C/C(C)C, C9H16O2

Rotational constants (GHz): 1.675, 0.464, 0.396

27
C=C[C@H](CO)O/C=C/C(C)C C9H16O2
H 0.36 2.39 3.65
C -0.80 -1.28 -3.26
H -0.86 -1.05 3.57
C 1.62 -1.70 -2.73
C -1.41 0.65 2.46
H 0.70 0.31 2.38
H -2.67 -0.65 3.54
H 0.57 0.82 -1.90
C 0.03 -0.01 -0.07
C 0.25 -1.36 -2.15
H 1.68 2.66 1.20
H -0.83 -2.21 -3.83
C 0.36 2.41 2.57
H 1.95 -0.91 -3.41
H -0.04 -2.16 -1.46
C -1.66 -0.41 3.23
H -0.38 3.14 2.23
H -1.79 -1.08 -2.86
H -2.21 1.29 2.11
H 1.58 -2.63 -3.30
O 1.66 2.78 2.15
H -0.26 -0.88 0.51
H 2.36 -1.80 -1.94
O 0.06 1.17 0.61
C -0.03 1.05 2.03
H -0.54 -0.47 -3.96
C 0.30 -0.08 -1.37

C=C[C@H](CO)O/C=C\C(C)C, C9H16O2

Rotational constants (GHz): 1.579, 0.545, 0.447

27
C=C[C@H](CO)O/C=C\C(C)C C9H16O2
H 1.52 -0.20 2.65
C -0.80 0.47 0.29
O 0.13 -3.32 0.31
C 0.12 1.11 -1.97
C -0.18 -0.25 3.89
C -0.68 0.69 -3.20
C -0.79 1.27 -0.78
C 0.50 -0.54 2.78
C -0.08 -1.32 1.64
H 0.08 -2.70 -0.42
H -1.13 -1.54 1.83
O 0.04 -0.60 0.41
C 0.87 2.41 -2.24
C 0.67 -2.62 1.40
H 1.47 2.71 -1.37
H -1.47 0.63 1.12
H -1.20 -0.25 -3.03
H 0.27 0.30 4.70
H 1.73 -2.39 1.25
H -1.20 -0.57 4.02
H -0.04 0.58 -4.06
H 0.17 3.22 -2.45
H 0.58 -3.25 2.28
H 1.53 2.31 -3.10
H 0.84 0.33 -1.74
H -1.43 1.45 -3.43
H -1.50 2.08 -0.79